Computed tautomers (isolated molecules, 298.15 K, ±1.5 kJ/mol)

| tautomer A | tautomer B | ΔH (A to B) (kJ/mol) | ΔG (A to B) (kJ/mol) |
| --- | --- | --- | --- |
| O=[N+]([O-])C=CCF | [O-][N+](O)=C=CCF | 162.9 | 159.8 |
| Nc1cc(O)ccn1 | Nc1cc(=O)cc[nH]1 | 31.8 | 30.5 |
| Nc1cc(O)ccn1 | N=C1C=C(O)CC=N1 | 104.7 | 103.2 |
| Nc1cc(O)ccn1 | N=C1CC(=O)CC=N1 | 95.2 | 91.6 |
| Nc1cc(O)ccn1 | N=C1CC(=O)C=CN1 | 53.9 | 52.0 |
| O=C(O)CCC(O)F | OC(O)=CCC(O)F | 98.9 | 98.5 |
| CC(=O)[N+](=O)[O-] | C=C(O)[N+](=O)[O-] | 38.0 | 42.1 |
| NC=COP(=O)(O)O | N=CCOP(=O)(O)O | -11.5 | -10.3 |
| C=CC(=O)CC(C)=O | C=CC(O)=CC(C)=O | -19.8 | -17.7 |
| C=CC(=O)CC(C)=O | C=CC(O)=CC(=C)O | 54.2 | 58.1 |
| C=CC(=O)CC(C)=O | C=CC(=O)C=C(C)O | -16.1 | -12.5 |
| C=CC(=O)CC(C)=O | C=CC(=O)CC(=C)O | 45.8 | 48.5 |